## Conformers, computed (gas phase, atoms numbered as in the SMILES, hydrogens last, from a machine-learned potential, ±0.004 eV)

### CN[C@@H]([C@](C)(c1cn[nH]n1)[C@H](N)C(C)C)S(C)(=O)=O

conformer  shape                                                                                                                                                               ΔE (eV)
1          C1-N2-C3-C4 103°; N2-C3-C4-C5 -51°; C3-C4-C6-C7 -118°; C3-C4-C11-N12 -48°; C4-C11-N12-H31 -152°; hydrogen bond N2-H···N12 2.14 Å; hydrogen bond N12-H···O19 2.09 Å  0.000
2          C1-N2-C3-C4 133°; N2-C3-C4-C5 -173°; C3-C4-C6-C7 108°; C3-C4-C11-N12 -51°; C4-C11-N12-H31 -59°                                                                      0.062
3          C1-N2-C3-C4 141°; N2-C3-C4-C5 180°; C3-C4-C6-C7 -64°; C3-C4-C11-N12 -48°; C4-C11-N12-H31 -88°                                                                       0.116
4          C1-N2-C3-C4 141°; N2-C3-C4-C5 60°; C3-C4-C6-C7 152°; C3-C4-C11-N12 167°; C4-C11-N12-H31 -56°                                                                        0.163
5          C1-N2-C3-C4 153°; N2-C3-C4-C5 -179°; C3-C4-C6-C7 158°; C3-C4-C11-N12 82°; C4-C11-N12-H31 64°; hydrogen bond N2-H···N10 2.21 Å; hydrogen bond N12-H···N2 2.26 Å      0.195

### CN[C@@H](C(N)=O)C(C)(C)c1n[nH]cc1NC(=O)Nc1ccncn1

conformer  shape                                                                                                                                                         ΔE (eV)
1          C1-N2-C3-C4 69°; N2-C3-C4-N5 -151°; C3-C4-N5-H30 -18°; N2-C3-C7-C8 -68°; C3-C7-C10-N11 119°; hydrogen bond N15-H···N24 1.85 Å                                 0.000
2          C1-N2-C3-C4 66°; N2-C3-C4-N5 33°; C3-C4-N5-H30 168°; N2-C3-C7-C8 53°; C3-C7-C10-N11 -109°; hydrogen bond N15-H···N2 2.19 Å; hydrogen bond N15-H···N24 2.05 Å  0.059
3          C1-N2-C3-C4 61°; N2-C3-C4-N5 37°; C3-C4-N5-H30 169°; N2-C3-C7-C8 162°; C3-C7-C10-N11 -128°; hydrogen bond N15-H···N2 1.85 Å                                   0.082
4          C1-N2-C3-C4 80°; N2-C3-C4-N5 29°; C3-C4-N5-H30 -177°; N2-C3-C7-C8 -171°; C3-C7-C10-N11 -113°                                                                  0.134
5          C1-N2-C3-C4 64°; N2-C3-C4-N5 19°; C3-C4-N5-H30 174°; N2-C3-C7-C8 45°; C3-C7-C10-N11 97°; hydrogen bond N15-H···O6 1.98 Å                                      0.181

### CN[C@@H](C(N)=O)[P@@](C)c1cccc(P(C)C)c1

conformer  shape                                                                                     ΔE (eV)
1          C1-N2-C3-C4 79°; N2-C3-C4-N5 20°; C3-C4-N5-H23 9°; N2-C3-P7-C8 166°; C3-P7-C9-C10 95°     0.000
2          C1-N2-C3-C4 80°; N2-C3-C4-N5 20°; C3-C4-N5-H23 167°; N2-C3-P7-C8 165°; C3-P7-C9-C10 96°   0.004
3          C1-N2-C3-C4 78°; N2-C3-C4-N5 21°; C3-C4-N5-H23 10°; N2-C3-P7-C8 170°; C3-P7-C9-C10 -92°   0.030
4          C1-N2-C3-C4 80°; N2-C3-C4-N5 27°; C3-C4-N5-H23 -175°; N2-C3-P7-C8 -51°; C3-P7-C9-C10 79°  0.124
5          C1-N2-C3-C4 81°; N2-C3-C4-N5 25°; C3-C4-N5-H23 -9°; N2-C3-P7-C8 -51°; C3-P7-C9-C10 76°    0.131